Table of single atoms of N, N22, computed

Start (Å):
N -3.09 -2.02 0.01
N -1.62 -2.09 0.04
N -0.08 -2.13 -0.02
N 1.26 -2.05 0.04
N 2.98 -2.09 -0.02
N 3.08 -0.90 0.03
N 3.10 0.60 -0.15
N 3.04 2.04 -0.01
N 1.67 2.01 0.02
N 0.11 2.10 -0.02
N -1.28 2.03 -0.03
N -2.65 2.08 0.05
N -3.09 0.93 -0.02
N -3.09 -0.59 -0.07
N -3.12 -1.93 -1.60
N -3.00 -2.18 -3.15
N -3.07 2.21 -1.53
N -3.18 2.02 -3.07
N 3.13 -2.05 -1.53
N 3.09 -2.02 -3.06
N 3.15 2.01 -1.59
N 3.06 2.14 -3.09

Relaxed: N7, N3 and 6 N2 (nitrogen)
Energy released: 61.4 eV, ±2%

Relaxed positions (Å):
N (-2.67, -1.04, 1.31); N (-1.65, 0.02, 1.18); N (0.29, -1.89, -0.45); N (1.14, -1.82, 0.24); N (4.25, -3.06, 0.80); N (4.26, -1.95, 0.39); N (4.26, -0.85, -0.03); N (2.44, 2.12, 1.02); N (1.74, 1.46, 0.50); N (-1.25, 2.56, -0.74); N (-2.27, 2.32, -0.32); N (-3.46, 2.23, 0.11); N (-3.86, 0.91, 0.43); N (-2.94, 0.19, 0.86); N (-2.24, -0.47, -2.12); N (-2.15, -0.91, -3.12); N (-3.64, 2.38, -3.14); N (-4.47, 2.45, -3.85); N (3.79, -2.96, -2.60); N (3.42, -3.28, -3.59); N (2.80, 1.38, -2.71); N (2.61, 0.32, -2.94)

Heated to 2200 K, 1.5 ps at each temperature: 2 N3 and 8 N2